Enthalpies of homolysis, calculated (isolated molecules, 298.15 K, from a machine-learned potential, ±0.5 kcal/mol)

NC(=O)C1C=C(C2CO2)C1:

| bond | radicals formed | enthalpy of homolysis (kcal/mol) |
| --- | --- | --- |
| C-N | amino radical ([NH2]) + O=[C]C1C=C(C2CO2)C1 | 98.9 |
| C-C | N[C]=O + [CH]1C=C(C2CO2)C1 | 77.9 |
| C-C | NC(=O)C1C=[C]C1 + [CH]1CO1 | 110.2 |
| N-H | [NH]C(=O)C1C=C(C2CO2)C1 + hydrogen atom ([H]) | 112.9 |
| C-H | NC(=O)[C]1C=C(C2CO2)C1 + hydrogen atom ([H]) | 86.1 |
| C-H | NC(=O)C1[C]=C(C2CO2)C1 + hydrogen atom ([H]) | 112.1 |
| C-H | NC(=O)C1C=C([C]2CO2)C1 + hydrogen atom ([H]) | 94.2 |
| C-H | NC(=O)C1C=C(C2[CH]O2)C1 + hydrogen atom ([H]) | 103.6 |
| C-H | NC(=O)C1[CH]C(C2CO2)=C1 + hydrogen atom ([H]) | 92.5 |

NC1=CC([N+](=O)[O-])C1:

| bond | radicals formed | enthalpy of homolysis (kcal/mol) |
| --- | --- | --- |
| C-N | amino radical ([NH2]) + O=[N+]([O-])C1C=[C]C1 | 110.7 |
| N-H | [NH]C1=CC([N+](=O)[O-])C1 + hydrogen atom ([H]) | 91.1 |
| C-H | NC1=[C]C([N+](=O)[O-])C1 + hydrogen atom ([H]) | 115.8 |
| C-H | NC1=C[C]([N+](=O)[O-])C1 + hydrogen atom ([H]) | 87.6 |
| C-H | NC1=CC([N+](=O)[O-])[CH]1 + hydrogen atom ([H]) | 92.2 |
| C-N | NC1=C[CH]C1 + O=[N+][O-] | 56.5 |

NC1C=CC1:

| bond | radicals formed | enthalpy of homolysis (kcal/mol) |
| --- | --- | --- |
| C-N | amino radical ([NH2]) + [CH]1C=CC1 | 78.2 |
| N-H | [NH]C1C=CC1 + hydrogen atom ([H]) | 100.2 |
| C-H | N[C]1C=CC1 + hydrogen atom ([H]) | 84.6 |
| C-H | NC1[C]=CC1 + hydrogen atom ([H]) | 111.1 |
| C-H | NC1C=[C]C1 + hydrogen atom ([H]) | 111.4 |
| C-H | NC1[CH]C=C1 + hydrogen atom ([H]) | 90.8 |